Conformers (computed, isolated molecules, atoms numbered as in the SMILES, hydrogens last, from a machine-learned potential, ±0.1 kcal/mol):

CC(=O)[C@@H](Nc1cncc2c1CCC2)C1C[C@H]2NCCCN[C@@H]2C1:

conformer: shape, relative energy (kcal/mol)
1: C1-C2-C4-N5 152°; C2-C4-N5-C6 -64°; C4-N5-C6-C7 -33°; C2-C4-C15-C16 -67°, 0.00
2: C1-C2-C4-N5 78°; C2-C4-N5-C6 -135°; C4-N5-C6-C7 28°; C2-C4-C15-C16 177°, 1.05
3: C1-C2-C4-N5 155°; C2-C4-N5-C6 -80°; C4-N5-C6-C7 110°; C2-C4-C15-C16 -68°, 1.15
4: C1-C2-C4-N5 176°; C2-C4-N5-C6 -148°; C4-N5-C6-C7 -16°; C2-C4-C15-C16 -44°; hydrogen bond N5-H···O3 2.07 Å, 1.44
5: C1-C2-C4-N5 39°; C2-C4-N5-C6 76°; C4-N5-C6-C7 -28°; C2-C4-C15-C16 -174°, 2.38

CC(=O)[C@@H](Nc1cncc2c1CCC2)[C@@H]1C[C@@H]2NCCCN[C@@H]2C1:

1: C1-C2-C4-N5 178°; C2-C4-N5-C6 -134°; C4-N5-C6-C7 -20°; C2-C4-C15-C16 -59°; hydrogen bond N5-H···O3 2.08 Å, 0.00
2: C1-C2-C4-N5 176°; C2-C4-N5-C6 -122°; C4-N5-C6-C7 -29°; C2-C4-C15-C16 -58°; hydrogen bond N5-H···O3 2.09 Å, 1.01
3: C1-C2-C4-N5 -35°; C2-C4-N5-C6 -79°; C4-N5-C6-C7 16°; C2-C4-C15-C16 172°, 1.04
4: C1-C2-C4-N5 152°; C2-C4-N5-C6 -72°; C4-N5-C6-C7 -30°; C2-C4-C15-C16 -69°, 1.38
5: C1-C2-C4-N5 130°; C2-C4-N5-C6 -161°; C4-N5-C6-C7 33°; C2-C4-C15-C16 180°, 2.17

CC(=O)[C@@H](Nc1cncc2c1CCC2)[C@H]1C[C@@H]2NCCCN[C@@H]2C1:

1: C1-C2-C4-N5 174°; C2-C4-N5-C6 -129°; C4-N5-C6-C7 -21°; C2-C4-C15-C16 79°; hydrogen bond N5-H···O3 2.05 Å, 0.00
2: C1-C2-C4-N5 -37°; C2-C4-N5-C6 -113°; C4-N5-C6-C7 -131°; C2-C4-C15-C16 58°, 0.62
3: C1-C2-C4-N5 38°; C2-C4-N5-C6 75°; C4-N5-C6-C7 -26°; C2-C4-C15-C16 70°, 0.94
4: C1-C2-C4-N5 176°; C2-C4-N5-C6 -118°; C4-N5-C6-C7 -33°; C2-C4-C15-C16 -175°; hydrogen bond N5-H···O3 2.10 Å, 1.98
5: C1-C2-C4-N5 -164°; C2-C4-N5-C6 59°; C4-N5-C6-C7 19°; C2-C4-C15-C16 80°, 3.57